Computed positions (Å), relaxed molecules. Atoms in the order of the SMILES, hydrogens last

atom x y z
C1 -1.515 -0.497 -2.244
S2 -0.523 -1.916 -1.915
O3 -0.094 -2.463 -3.169
O4 -1.208 -2.731 -0.958
C5 0.993 -1.313 -1.159
O6 0.849 -0.967 0.198
C7 0.597 0.340 0.479
N8 0.456 1.202 -0.430
C9 0.542 0.475 1.975
C10 0.227 1.843 2.511
O11 0.030 2.847 1.876
O12 0.190 1.816 3.852
H13 -2.381 -0.883 -2.778
H14 -1.809 -0.035 -1.308
H15 -0.953 0.197 -2.861
H16 1.374 -0.488 -1.757
H17 1.649 -2.178 -1.207
H18 0.288 2.112 -0.012
H19 1.495 0.155 2.398
H20 -0.196 -0.227 2.366
H21 -0.012 2.714 4.144

Bonds of each atom but hydrogen, with their lengths:
C1: S2 1.762, H13 1.088, H14 1.084, H15 1.085
S2: C1 1.762, O3 1.434, O4 1.432, C5 1.798
O3: S2 1.434
O4: S2 1.432
C5: S2 1.798, O6 1.408, H16 1.088, H17 1.087
O6: C5 1.408, C7 1.360
C7: O6 1.360, N8 1.261, C9 1.503
N8: C7 1.261, H18 1.015
C9: C7 1.503, C10 1.503, H19 1.091, H20 1.091
C10: C9 1.503, O11 1.204, O12 1.342
O11: C10 1.204
O12: C10 1.342, H21 0.966

Double bonds: S2=O3, S2=O4, C7=N8, C10=O11

SMILES: CS(=O)(=O)COC(=N)CC(=O)O

---

atom x y z
C1 -3.346 -0.301 -0.959
C2 -1.961 -0.186 -0.392
C3 -0.855 -0.016 -1.230
C4 0.429 0.064 -0.716
C5 0.648 -0.027 0.662
C6 1.991 0.061 1.243
C7 3.103 0.208 0.557
C8 4.193 0.376 -0.129
Br9 4.852 2.109 -0.551
C10 -0.453 -0.195 1.502
C11 -1.738 -0.272 0.980
H12 -3.435 0.250 -1.893
H13 -4.089 0.086 -0.262
H14 -3.596 -1.343 -1.164
H15 -1.007 0.062 -2.298
H16 1.272 0.202 -1.380
H17 2.063 -0.001 2.324
H18 4.810 -0.420 -0.514
H19 -0.301 -0.260 2.572
H20 -2.580 -0.397 1.649

Bonds of each atom but hydrogen, with their lengths:
C1: C2 1.501, H12 1.088, H13 1.090, H14 1.091
C2: C1 1.501, C3 1.398, C11 1.393
C3: C2 1.398, C4 1.385, H15 1.082
C4: C3 1.385, C5 1.398, H16 1.082
C5: C4 1.398, C6 1.466, C10 1.395
C6: C5 1.466, C7 1.315, H17 1.085
C7: C6 1.315, C8 1.299
C8: C7 1.299, Br9 1.901, H18 1.078
Br9: C8 1.901
C10: C5 1.395, C11 1.389, H19 1.083
C11: C2 1.393, C10 1.389, H20 1.083

Double bonds: C6=C7, C7=C8
Aromatic bonds: C2:C3, C2:C11, C3:C4, C4:C5, C5:C10, C10:C11

SMILES: Cc1ccc(C=C=CBr)cc1

---

atom x y z
C1 -0.030 4.312 -0.861
C2 -0.268 3.152 -0.640
C3 -0.538 1.740 -0.319
O4 -1.156 1.188 -1.451
O5 -1.371 1.635 0.811
C6 0.767 1.014 0.038
C7 0.562 -0.465 0.202
C8 0.809 -1.334 -0.861
C9 0.590 -2.702 -0.739
C10 0.118 -3.203 0.464
Cl11 -0.159 -4.904 0.632
C12 -0.134 -2.360 1.541
C13 0.087 -0.997 1.403
H14 0.170 5.334 -1.068
H15 -1.239 0.241 -1.286
H16 -2.189 2.096 0.603
H17 1.477 1.211 -0.764
H18 1.152 1.461 0.953
H19 1.185 -0.938 -1.795
H20 0.786 -3.373 -1.562
H21 -0.499 -2.772 2.470
H22 -0.120 -0.335 2.231

Bonds of each atom but hydrogen, with their lengths:
C1: C2 1.205, H14 1.062
C2: C1 1.205, C3 1.473
C3: C2 1.473, O4 1.403, O5 1.408, C6 1.535
O4: C3 1.403, H15 0.965
O5: C3 1.408, H16 0.962
C6: C3 1.535, C7 1.502, H17 1.089, H18 1.089
C7: C6 1.502, C8 1.395, C13 1.397
C8: C7 1.395, C9 1.391, H19 1.082
C9: C8 1.391, C10 1.386, H20 1.080
C10: C9 1.386, Cl11 1.732, C12 1.391
Cl11: C10 1.732
C12: C10 1.391, C13 1.388, H21 1.080
C13: C7 1.397, C12 1.388, H22 1.080

Triple bond: C1#C2
Aromatic bonds: C7:C8, C7:C13, C8:C9, C9:C10, C10:C12, C12:C13

SMILES: C#CC(O)(O)Cc1ccc(Cl)cc1

---

atom x y z
C1 2.464 0.496 -0.529
C2 1.083 -0.144 -0.681
C3 1.257 -1.634 -0.962
C4 0.361 0.494 -1.867
C5 0.299 0.137 0.593
C6 0.427 -0.721 1.819
C7 -0.880 -0.684 1.068
C8 -2.048 -0.026 1.708
C9 -2.841 0.865 1.101
N10 -2.736 1.263 -0.228
H11 2.997 0.062 0.318
H12 2.377 1.570 -0.360
H13 3.063 0.343 -1.428
H14 1.812 -1.765 -1.893
H15 0.300 -2.141 -1.077
H16 1.820 -2.133 -0.173
H17 -0.608 0.020 -2.035
H18 0.946 0.384 -2.781
H19 0.204 1.562 -1.701
H20 0.206 1.199 0.801
H21 0.453 -0.224 2.778
H22 1.019 -1.621 1.754
H23 -1.095 -1.572 0.484
H24 -2.293 -0.305 2.725
H25 -3.681 1.293 1.630
H26 -1.836 1.089 -0.644
H27 -3.067 2.193 -0.417

Bonds of each atom but hydrogen, with their lengths:
C1: C2 1.530, H11 1.091, H12 1.091, H13 1.091
C2: C1 1.530, C3 1.526, C4 1.528, C5 1.522
C3: C2 1.526, H14 1.092, H15 1.089, H16 1.090
C4: C2 1.528, H17 1.092, H18 1.091, H19 1.092
C5: C2 1.522, C6 1.502, C7 1.513, H20 1.086
C6: C5 1.502, C7 1.508, H21 1.080, H22 1.079
C7: C5 1.513, C6 1.508, C8 1.486, H23 1.084
C8: C7 1.486, C9 1.338, H24 1.083
C9: C8 1.338, N10 1.391, H25 1.081
N10: C9 1.391, H26 1.007, H27 1.005

Double bond: C8=C9

SMILES: CC(C)(C)[C@@H]1C[C@H]1/C=C\N

---

atom x y z
N1 1.541 -1.011 3.956
C2 1.046 -0.847 2.661
C3 0.666 0.417 2.203
C4 0.233 0.589 0.898
C5 0.165 -0.490 0.017
C6 -0.329 -0.307 -1.390
C7 0.273 0.887 -2.076
C8 -0.498 1.747 -2.736
C9 -1.961 1.470 -2.891
O10 -2.245 0.112 -2.614
O11 -1.744 -0.129 -1.268
C12 0.538 -1.747 0.480
C13 0.980 -1.930 1.783
H14 1.436 -1.941 4.325
H15 1.220 -0.318 4.612
H16 0.717 1.265 2.874
H17 -0.060 1.573 0.555
H18 -0.138 -1.218 -1.964
H19 1.342 1.029 -1.991
H20 -0.093 2.644 -3.186
H21 -2.274 1.597 -3.929
H22 -2.570 2.122 -2.261
H23 0.482 -2.599 -0.187
H24 1.277 -2.914 2.123

Bonds of each atom but hydrogen, with their lengths:
N1: C2 1.396, H14 1.006, H15 1.007
C2: N1 1.396, C3 1.397, C13 1.396
C3: C2 1.397, C4 1.386, H16 1.083
C4: C3 1.386, C5 1.395, H17 1.082
C5: C4 1.395, C6 1.502, C12 1.391
C6: C5 1.502, C7 1.503, O11 1.431, H18 1.094
C7: C6 1.503, C8 1.330, H19 1.082
C8: C7 1.330, C9 1.497, H20 1.082
C9: C8 1.497, O10 1.415, H21 1.092, H22 1.092
O10: C9 1.415, O11 1.456
O11: C6 1.431, O10 1.456
C12: C5 1.391, C13 1.388, H23 1.083
C13: C2 1.396, C12 1.388, H24 1.083

Double bond: C7=C8
Aromatic bonds: C2:C3, C2:C13, C3:C4, C4:C5, C5:C12, C12:C13

SMILES: Nc1ccc([C@@H]2C=CCOO2)cc1

---

atom x y z
F1 -0.089 -1.460 3.504
C2 -0.340 -1.896 2.265
F3 -1.452 -2.635 2.326
F4 0.661 -2.698 1.908
C5 -0.519 -0.747 1.328
C6 0.254 -0.557 0.258
C7 0.042 0.580 -0.624
N8 0.797 0.744 -1.640
C9 0.497 1.889 -2.432
F10 -0.750 1.847 -2.919
F11 1.329 1.957 -3.457
F12 0.612 3.025 -1.734
H13 -1.329 -0.076 1.584
H14 1.060 -1.232 0.011
H15 -0.772 1.263 -0.378

Bonds of each atom but hydrogen, with their lengths:
F1: C2 1.337
C2: F1 1.337, F3 1.337, F4 1.331, C5 1.493
F3: C2 1.337
F4: C2 1.331
C5: C2 1.493, C6 1.334, H13 1.083
C6: C5 1.334, C7 1.455, H14 1.080
C7: C6 1.455, N8 1.276, H15 1.091
N8: C7 1.276, C9 1.424
C9: N8 1.424, F10 1.339, F11 1.322, F12 1.338
F10: C9 1.339
F11: C9 1.322
F12: C9 1.338

Double bonds: C5=C6, C7=N8

SMILES: FC(F)(F)/C=C/C=N/C(F)(F)F

---

atom x y z
N1 0.184 -1.004 -1.174
C2 -0.272 -0.344 -0.204
O3 -1.509 -0.562 0.285
C4 0.399 0.754 0.568
F5 1.661 0.973 0.065
H6 1.125 -0.696 -1.396
H7 -1.890 -1.270 -0.248
H8 0.481 0.474 1.618
H9 -0.178 1.673 0.485

Bonds of each atom but hydrogen, with their lengths:
N1: C2 1.259, H6 1.015
C2: N1 1.259, O3 1.348, C4 1.501
O3: C2 1.348, H7 0.965
C4: C2 1.501, F5 1.376, H8 1.090, H9 1.088
F5: C4 1.376

Double bond: N1=C2

SMILES: N=C(O)CF

---

atom x y z
C1 3.408 -1.146 -1.156
C2 1.927 -0.896 -1.134
C3 1.411 0.343 -1.529
C4 0.047 0.590 -1.505
C5 -0.846 -0.391 -1.068
C6 -2.323 -0.105 -1.034
O7 -2.660 1.047 -0.264
C8 -2.827 0.786 1.097
O9 -1.651 0.390 1.743
C10 -0.690 1.421 1.815
C11 0.647 0.775 2.059
F12 0.684 0.211 3.293
F13 1.606 1.742 2.031
C14 -0.339 -1.623 -0.676
C15 1.031 -1.874 -0.713
H16 3.813 -0.996 -2.156
H17 3.639 -2.162 -0.845
H18 3.926 -0.460 -0.486
H19 2.090 1.119 -1.860
H20 -0.333 1.556 -1.812
H21 -2.687 0.108 -2.039
H22 -2.863 -0.977 -0.651
H23 -3.527 -0.036 1.251
H24 -3.216 1.713 1.524
H25 -0.912 2.109 2.636
H26 -0.633 1.973 0.877
H27 0.893 0.012 1.323
H28 -1.016 -2.390 -0.319
H29 1.406 -2.839 -0.397

Bonds of each atom but hydrogen, with their lengths:
C1: C2 1.502, H16 1.089, H17 1.087, H18 1.090
C2: C1 1.502, C3 1.399, C15 1.392
C3: C2 1.399, C4 1.386, H19 1.083
C4: C3 1.386, C5 1.397, H20 1.082
C5: C4 1.397, C6 1.505, C14 1.389
C6: C5 1.505, O7 1.426, H21 1.090, H22 1.095
O7: C6 1.426, C8 1.396
C8: O7 1.396, O9 1.399, H23 1.091, H24 1.092
O9: C8 1.399, C10 1.411
C10: O9 1.411, C11 1.505, H25 1.094, H26 1.090
C11: C10 1.505, F12 1.357, F13 1.362, H27 1.088
F12: C11 1.357
F13: C11 1.362
C14: C5 1.389, C15 1.393, H28 1.084
C15: C2 1.392, C14 1.393, H29 1.082

Aromatic bonds: C2:C3, C2:C15, C3:C4, C4:C5, C5:C14, C14:C15

SMILES: Cc1ccc(COCOCC(F)F)cc1